# Computed geometry and vibrations (isolated molecules, Å, at the energy minimum)

## CSc1cc(-c2ccccc2)[nH]n1, C10H10N2S

Harmonic vibrations (cm^-1): 41, 47, 83, 98, 168, 188, 220, 260, 325, 373, 409, 440, 486, 516, 526, 626, 678, 691, 698, 706, 743, 771, 800, 857, 931, 974, 980, 984, 989, 999, 1007, 1017, 1050, 1081, 1101, 1158, 1175, 1194, 1202, 1293, 1322, 1355, 1358, 1402, 1422, 1465, 1466, 1486, 1502, 1525, 1605, 1631, 1662, 3060, 3159, 3160, 3176, 3185, 3193, 3202, 3211, 3269, 3682
Zero-point energy: 4.921 eV
Entropy at 298.15 K (vibrations below 60 cm^-1 counted as 60): 450.9 J/(mol K)
Rotational constants (GHz): 2.770, 0.303, 0.277

23
C10H10N2S
C -1.328 -0.709 -0.077
C 2.944 -2.116 -0.075
C 3.530 0.109 -0.774
N -0.507 1.277 0.306
S -4.055 -0.098 0.224
H 4.267 0.822 -1.118
H 4.930 -1.513 -0.631
C 2.209 0.507 -0.617
C -0.150 0.006 0.006
H 0.886 -2.422 0.451
H -4.412 2.252 -0.141
C -4.676 1.539 0.634
H -1.445 -1.746 -0.334
C -2.342 0.235 0.199
H -5.757 1.441 0.700
C 1.243 -0.401 -0.175
C 1.625 -1.718 0.094
H 0.100 2.043 0.529
N -1.842 1.442 0.443
H -4.272 1.870 1.587
C 3.902 -1.203 -0.505
H 1.923 1.521 -0.865
H 3.227 -3.137 0.139

## C=C(C)C(=O)CC(C)=O, C7H10O2

Harmonic vibrations (cm^-1): 38, 64, 87, 134, 152, 174, 260, 327, 353, 415, 460, 488, 540, 592, 657, 717, 779, 850, 915, 945, 970, 999, 1038, 1050, 1074, 1112, 1184, 1256, 1275, 1369, 1401, 1419, 1455, 1473, 1482, 1482, 1488, 1502, 1680, 1719, 1774, 3045, 3050, 3083, 3117, 3118, 3141, 3154, 3158, 3168, 3248
Zero-point energy: 4.242 eV
Entropy at 298.15 K (vibrations below 60 cm^-1 counted as 60): 416.4 J/(mol K)
Rotational constants (GHz): 2.622, 1.159, 0.919

19
C7H10O2
H -0.398 -1.787 1.148
H 2.023 2.512 1.429
C 1.174 0.567 1.404
C -0.746 -1.933 0.136
H -0.879 0.181 1.841
H -0.912 -2.951 -0.188
C -1.364 -1.095 -2.135
H 3.130 1.237 0.875
C -0.652 0.487 -0.301
O -0.662 1.383 -1.124
C 2.108 1.600 0.837
H -1.551 -2.145 -2.346
H -2.267 -0.522 -2.339
O 1.560 -0.396 2.026
H -0.599 -0.724 -2.816
H -0.545 1.849 1.299
H 1.821 1.854 -0.183
C -0.311 0.796 1.150
C -0.931 -0.914 -0.713

## Oc1cncc2oc([C@H](O)c3ccc4ccccc4c3)nc12, C17H12N2O3

Harmonic vibrations (cm^-1): 17, 19, 43, 92, 131, 153, 164, 182, 197, 261, 267, 286, 302, 328, 337, 384, 401, 404, 453, 484, 518, 520, 524, 545, 571, 586, 618, 625, 635, 652, 679, 703, 752, 772, 778, 780, 783, 815, 840, 876, 879, 904, 924, 929, 932, 970, 975, 982, 997, 998, 1038, 1087, 1115, 1142, 1146, 1159, 1177, 1183, 1204, 1223, 1247, 1269, 1285, 1287, 1292, 1307, 1326, 1348, 1366, 1394, 1398, 1421, 1444, 1473, 1482, 1507, 1517, 1550, 1610, 1624, 1647, 1661, 1675, 1682, 3012, 3172, 3175, 3178, 3190, 3192, 3193, 3197, 3206, 3206, 3763, 3811
Zero-point energy: 7.039 eV
Entropy at 298.15 K (vibrations below 60 cm^-1 counted as 60): 541.9 J/(mol K)
Rotational constants (GHz): 0.616, 0.138, 0.133

34
C17H12N2O3
H 3.369 -1.081 -3.070
N 1.131 2.274 -1.222
O 3.831 3.724 -1.061
H -0.778 3.003 -0.708
C -1.983 -0.814 1.838
C -1.425 0.041 -0.358
H 5.699 2.187 -2.047
C -2.540 -1.667 4.035
O 0.996 0.209 -2.104
C 0.379 1.269 -1.527
C -1.694 -2.340 -0.045
H -1.717 1.278 1.345
C -1.099 1.193 -1.290
C 2.316 0.588 -2.163
H -1.698 -3.349 -0.437
C 2.401 1.859 -1.623
C -2.274 -0.606 3.208
C -2.531 -2.985 3.528
C 3.639 2.484 -1.566
C -2.257 -3.215 2.205
H -1.217 -1.446 -1.917
C -1.700 0.266 0.965
N 4.606 0.518 -2.587
H -2.761 -1.498 5.080
O -1.546 2.425 -0.786
H -1.577 0.999 -2.256
H -2.251 -4.223 1.810
C -1.428 -1.280 -0.868
H 2.982 4.070 -0.771
H -2.283 0.406 3.592
C 4.710 1.750 -2.069
C 3.419 -0.088 -2.648
C -1.976 -2.138 1.329
H -2.744 -3.814 4.189

## CC(C)/C(CNc1nnon1)=N\O, C6H11N5O2

Harmonic vibrations (cm^-1): 33, 54, 59, 78, 141, 196, 211, 224, 244, 269, 292, 301, 339, 389, 408, 440, 478, 552, 612, 632, 637, 747, 761, 794, 857, 914, 923, 938, 977, 998, 1014, 1050, 1058, 1106, 1145, 1173, 1198, 1252, 1271, 1291, 1344, 1357, 1390, 1404, 1419, 1430, 1452, 1494, 1500, 1512, 1518, 1520, 1547, 1668, 1716, 3014, 3036, 3039, 3047, 3082, 3110, 3118, 3121, 3132, 3612, 3844
Zero-point energy: 5.175 eV
Entropy at 298.15 K (vibrations below 60 cm^-1 counted as 60): 478.9 J/(mol K)
Rotational constants (GHz): 1.731, 0.360, 0.314

24
C6H11N5O2
H 0.294 2.912 -1.148
H -0.534 1.644 -2.063
H 2.101 0.110 -2.848
H 1.584 2.616 2.146
H -0.778 -0.107 2.208
H 2.227 1.425 -0.780
N -2.128 -2.702 0.859
H 0.949 2.359 -2.695
N -2.405 -1.969 2.950
N -1.136 -0.634 1.428
C -1.847 -1.745 1.701
H 0.169 -1.492 0.026
C 1.545 -0.219 -1.971
C 0.577 0.592 0.212
C 1.276 0.977 -1.064
H 0.620 -0.676 -2.323
C -0.383 -0.563 0.200
H 2.135 -0.984 -1.468
N -3.029 -3.057 2.878
H -1.065 -0.451 -0.647
C 0.443 2.041 -1.784
N 0.699 1.203 1.327
O -2.902 -3.562 1.609
O 1.590 2.281 1.247

## C[S@](=O)[C@H]1CC[C@H](CCl)C1, C7H13ClOS

Harmonic vibrations (cm^-1): 47, 67, 90, 127, 193, 206, 222, 237, 275, 325, 390, 463, 480, 581, 613, 680, 708, 710, 830, 882, 894, 922, 938, 954, 962, 993, 1018, 1063, 1094, 1101, 1126, 1140, 1195, 1223, 1258, 1269, 1298, 1305, 1313, 1327, 1331, 1362, 1370, 1407, 1455, 1474, 1488, 1490, 1493, 1512, 3027, 3045, 3047, 3048, 3052, 3070, 3088, 3100, 3104, 3118, 3147, 3150, 3158
Zero-point energy: 5.273 eV
Entropy at 298.15 K (vibrations below 60 cm^-1 counted as 60): 438.1 J/(mol K)
Rotational constants (GHz): 2.535, 0.454, 0.442

23
C7H13ClOS
C -0.956 0.431 -3.189
C 0.172 -0.270 2.980
H -1.752 0.894 -3.766
H 0.037 -1.977 0.854
H -0.130 1.128 -3.069
S -1.654 0.038 -1.582
H 0.167 -1.442 -1.433
C -0.486 -1.048 0.624
Cl 1.286 -1.642 3.287
H -1.555 -1.223 0.762
H -0.787 -0.564 3.398
H -0.631 -0.488 -3.674
H 0.566 0.568 3.547
H -0.647 0.916 1.450
H 2.104 -0.290 0.996
H 1.732 1.431 1.145
C 1.343 0.470 0.808
C 0.049 0.073 1.512
C -0.140 -0.601 -0.809
O -1.957 1.336 -0.924
H 0.507 1.458 -0.908
H 1.785 0.314 -1.340
C 0.946 0.486 -0.670

## C[S@](=O)[C@@H]1CC[C@H](CCl)C1, C7H13ClOS

Harmonic vibrations (cm^-1): 34, 69, 83, 146, 180, 208, 226, 242, 299, 336, 386, 414, 470, 535, 620, 673, 705, 761, 841, 870, 906, 923, 939, 954, 964, 984, 1036, 1072, 1090, 1103, 1130, 1154, 1177, 1223, 1255, 1264, 1288, 1301, 1329, 1332, 1349, 1351, 1362, 1405, 1455, 1473, 1483, 1490, 1496, 1507, 3029, 3039, 3046, 3048, 3050, 3072, 3081, 3096, 3112, 3125, 3145, 3151, 3159
Zero-point energy: 5.272 eV
Entropy at 298.15 K (vibrations below 60 cm^-1 counted as 60): 438.5 J/(mol K)
Rotational constants (GHz): 1.693, 0.528, 0.464

23
C7H13ClOS
C 1.245 0.377 1.315
H -0.719 -1.703 -0.313
H 1.678 -1.545 -0.560
H -2.890 -0.152 0.245
C -0.294 -0.703 -0.278
H -0.446 -0.884 1.923
C 1.131 -0.641 -0.842
C 1.740 0.560 -0.117
H -2.960 -0.421 2.020
H 2.201 -0.398 -2.705
C -0.195 -0.151 1.156
H -3.677 1.045 1.303
H 2.826 0.598 -0.191
C -2.872 0.318 1.225
H -0.926 -0.041 -0.877
H 1.326 1.481 -0.531
H 0.605 0.379 -2.662
C 1.181 -0.487 -2.343
H 1.291 1.293 1.906
H 1.848 -0.375 1.825
O -1.225 2.126 0.246
S -1.341 1.234 1.428
Cl 0.473 -1.909 -3.172